Bond dissociation enthalpies (calculated, gas phase, 298.15 K, ±0.5 kcal/mol)

O=C1C=CCC(c2ccncc2)C1

bond	radicals formed	bond dissociation enthalpy (kcal/mol)
C-H	O=C1C=C[CH]C(c2ccncc2)C1 + hydrogen atom ([H])	83.1
C-H	O=C1C=CC[C](c2ccncc2)C1 + hydrogen atom ([H])	87.7
C-H	O=C1[CH]C(c2ccncc2)CC=C1 + hydrogen atom ([H])	93.1
C-C	O=C1C=CC[CH]C1 + [c]1ccncc1	100.7
C-H	O=C1C=CCC(c2c[c]ncc2)C1 + hydrogen atom ([H])	107.3
C-H	O=C1C=[C]CC(c2ccncc2)C1 + hydrogen atom ([H])	108.5
C-H	O=C1C=CCC(c2[c]cncc2)C1 + hydrogen atom ([H])	112.4
C-H	O=C1[C]=CCC(c2ccncc2)C1 + hydrogen atom ([H])	113.1

CC(=O)OCNC(=O)CC(N)=O

bond	radicals formed	bond dissociation enthalpy (kcal/mol)
C-O	CC([O])=O + [CH2]NC(=O)CC(N)=O	85.4
C-C	[CH2]C(=O)NCOC(C)=O + N[C]=O	85.4
C-C	CC(=O)OCN[C]=O + [CH2]C(N)=O	87.0
C-H	CC(=O)OCNC(=O)[CH]C(N)=O + hydrogen atom ([H])	93.0
C-C	methyl radical ([CH3]) + NC(=O)CC(=O)NCO[C]=O	95.5
C-H	[CH2]C(=O)OCNC(=O)CC(N)=O + hydrogen atom ([H])	98.6
C-H	CC(=O)O[CH]NC(=O)CC(N)=O + hydrogen atom ([H])	98.6
C-O	acetyl radical (C[C]=O) + NC(=O)CC(=O)NC[O]	100.8
C-N	[CH2]OC(C)=O + [NH]C(=O)CC(N)=O	101.2
C-N	CC(=O)OC[NH] + NC(=O)C[C]=O	101.3
C-N	CC(=O)OCNC(=O)C[C]=O + amino radical ([NH2])	102.1
N-H	CC(=O)OC[N]C(=O)CC(N)=O + hydrogen atom ([H])	112.8
N-H	CC(=O)OCNC(=O)CC([NH])=O + hydrogen atom ([H])	114.7

C#CN1CCN(c2ccccc2)CC1

bond	radicals formed	bond dissociation enthalpy (kcal/mol)
C-H	C#CN1C[CH]N(c2ccccc2)CC1 + hydrogen atom ([H])	94.2
C-N	C#CN1CC[N]CC1 + phenyl radical ([c]1ccccc1)	94.6
C-H	C#CN1[CH]CN(c2ccccc2)CC1 + hydrogen atom ([H])	96.8
C-H	C#CN1CCN(c2[c]cccc2)CC1 + hydrogen atom ([H])	110.8
C-H	C#CN1CCN(c2c[c]ccc2)CC1 + hydrogen atom ([H])	112.2
C-H	[C]#CN1CCN(c2ccccc2)CC1 + hydrogen atom ([H])	113.0
C-H	C#CN1CCN(c2cc[c]cc2)CC1 + hydrogen atom ([H])	113.5
C-N	[C]#C + c1ccc(N2CC[N]CC2)cc1	114.4

CC(=O)CC=CC(C)C

bond	radicals formed	bond dissociation enthalpy (kcal/mol)
C-C	acetyl radical (C[C]=O) + [CH2]C=CC(C)C	68.7
C-C	C[CH]C=CCC(C)=O + methyl radical ([CH3])	74.3
C-H	CC(=O)[CH]C=CC(C)C + hydrogen atom ([H])	79.8
C-H	C[C](C)C=CCC(C)=O + hydrogen atom ([H])	83.4
C-C	methyl radical ([CH3]) + CC(C)C=CC[C]=O	84.2
C-C	[CH2]C(C)=O + [CH]=CC(C)C	94.9
C-H	[CH2]C(=O)CC=CC(C)C + hydrogen atom ([H])	96.1
C-C	[CH]=CCC(C)=O + isopropyl radical (C[CH]C)	99.4
C-H	[CH2]C(C)C=CCC(C)=O + hydrogen atom ([H])	101.9
C-H	CC(=O)CC=[C]C(C)C + hydrogen atom ([H])	108.5
C-H	CC(=O)C[C]=CC(C)C + hydrogen atom ([H])	108.6

CC(=O)NC1CCC(C)CC1S

bond	radicals formed	bond dissociation enthalpy (kcal/mol)
C-S	CC(=O)NC1[CH]CC(C)CC1 + sulfanyl radical ([SH])	75.5
S-H	CC(=O)NC1CCC(C)CC1[S] + hydrogen atom ([H])	86.5
C-C	methyl radical ([CH3]) + CC1CCC(N[C]=O)C(S)C1	88.5
C-C	CC(=O)NC1CC[CH]CC1S + methyl radical ([CH3])	88.8
C-H	CC(=O)NC1CCC(C)C[C]1S + hydrogen atom ([H])	93.8
C-H	CC(=O)N[C]1CCC(C)CC1S + hydrogen atom ([H])	94.1
C-N	CC([NH])=O + CC1CC[CH]C(S)C1	96.4
C-N	acetyl radical (C[C]=O) + CC1CCC([NH])C(S)C1	96.5
C-H	C[C]1CCC(NC(C)=O)C(S)C1 + hydrogen atom ([H])	96.6
C-H	CC(=O)NC1CCC(C)[CH]C1S + hydrogen atom ([H])	98.0
C-H	[CH2]C(=O)NC1CCC(C)CC1S + hydrogen atom ([H])	98.5
C-H	CC(=O)NC1C[CH]C(C)CC1S + hydrogen atom ([H])	99.3
C-H	CC(=O)NC1[CH]CC(C)CC1S + hydrogen atom ([H])	100.1
C-H	[CH2]C1CCC(NC(C)=O)C(S)C1 + hydrogen atom ([H])	102.0
N-H	CC(=O)[N]C1CCC(C)CC1S + hydrogen atom ([H])	106.8

O=CC1C=CC=C1

bond	radicals formed	bond dissociation enthalpy (kcal/mol)
C-C	formyl radical ([CH]=O) + [CH]1C=CC=C1	65.2
C-H	O=C[C]1C=CC=C1 + hydrogen atom ([H])	77.1
C-H	O=[C]C1C=CC=C1 + hydrogen atom ([H])	90.9
C-H	O=CC1C=[C]C=C1 + hydrogen atom ([H])	115.8
C-H	O=CC1[C]=CC=C1 + hydrogen atom ([H])	116.9

CN(C)COCS(C)(=O)=O

bond	radicals formed	bond dissociation enthalpy (kcal/mol)
C-S	[CH2]OCN(C)C + C[S](=O)=O	67.7
C-S	CN(C)COC[S](=O)=O + methyl radical ([CH3])	70.8
C-N	methyl radical ([CH3]) + C[N]COCS(C)(=O)=O	79.8
C-N	C[N]C + [CH2]OCS(C)(=O)=O	83.2
C-O	[CH2]N(C)C + CS(=O)(=O)C[O]	85.0
C-O	CN(C)C[O] + [CH2]S(C)(=O)=O	87.2
C-H	[CH2]N(C)COCS(C)(=O)=O + hydrogen atom ([H])	93.2
C-H	CN(C)[CH]OCS(C)(=O)=O + hydrogen atom ([H])	95.4
C-H	CN(C)CO[CH]S(C)(=O)=O + hydrogen atom ([H])	95.9
C-H	[CH2]S(=O)(=O)COCN(C)C + hydrogen atom ([H])	104.7

CSc1ccc2ccc(C(C)C)nc2c1

bond	radicals formed	bond dissociation enthalpy (kcal/mol)
C-S	methyl radical ([CH3]) + CC(C)c1ccc2ccc([S])cc2n1	68.5
C-C	C[CH]c1ccc2ccc(SC)cc2n1 + methyl radical ([CH3])	76.4
C-H	CSc1ccc2ccc([C](C)C)nc2c1 + hydrogen atom ([H])	86.0
C-S	C[S] + CC(C)c1ccc2cc[c]cc2n1	87.5
C-H	[CH2]Sc1ccc2ccc(C(C)C)nc2c1 + hydrogen atom ([H])	94.5
C-C	CSc1ccc2cc[c]nc2c1 + isopropyl radical (C[CH]C)	96.9
C-H	[CH2]C(C)c1ccc2ccc(SC)cc2n1 + hydrogen atom ([H])	101.9
C-H	CSc1ccc2[c]cc(C(C)C)nc2c1 + hydrogen atom ([H])	112.2
C-H	CSc1c[c]c2ccc(C(C)C)nc2c1 + hydrogen atom ([H])	112.7
C-H	CSc1ccc2c[c]c(C(C)C)nc2c1 + hydrogen atom ([H])	112.8
C-H	CSc1[c]cc2ccc(C(C)C)nc2c1 + hydrogen atom ([H])	113.6
C-H	CSc1[c]c2nc(C(C)C)ccc2cc1 + hydrogen atom ([H])	114.4